Calculated conformers (isolated molecules, atoms numbered as in the SMILES, hydrogens last, ±0.004 eV)

COCCN1C[C@@H](C)C[C@@](N)(Br)[C@]1(F)OCCB(O)O:

conformer: shape, ΔE (eV)
- 1: C1-O2-C3-C4 171°; O2-C3-C4-N5 175°; C3-C4-N5-C6 111°; C9-C10-N11-H36 -172°; C10-C13-O15-C16 88°; C4 on N5 equatorial; C8 on C7 equatorial; N11 on C10 axial; Br12 on C10 equatorial; F14 on C13 axial; O15 on C13 equatorial; hydrogen bond O19-H···O2 2.03 Å, 0.000
- 2: C1-O2-C3-C4 -82°; O2-C3-C4-N5 175°; C3-C4-N5-C6 -70°; C9-C10-N11-H36 48°; C10-C13-O15-C16 97°; C4 on N5 equatorial; C8 on C7 equatorial; N11 on C10 axial; Br12 on C10 equatorial; F14 on C13 axial; O15 on C13 equatorial; hydrogen bond O19-H···N11 2.04 Å, 0.064
- 3: C1-O2-C3-C4 173°; O2-C3-C4-N5 -85°; C3-C4-N5-C6 -68°; C9-C10-N11-H36 -79°; C10-C13-O15-C16 102°; C4 on N5 equatorial; C8 on C7 equatorial; N11 on C10 axial; Br12 on C10 equatorial; F14 on C13 axial; O15 on C13 equatorial; hydrogen bond O19-H···O15 1.89 Å, 0.081
- 4: C1-O2-C3-C4 172°; O2-C3-C4-N5 -70°; C3-C4-N5-C6 -78°; C9-C10-N11-H36 -179°; C10-C13-O15-C16 139°; C4 on N5 axial; C8 on C7 equatorial; N11 on C10 axial; Br12 on C10 equatorial; F14 on C13 axial; O15 on C13 equatorial, 0.173
- 5: C1-O2-C3-C4 83°; O2-C3-C4-N5 -179°; C3-C4-N5-C6 90°; C9-C10-N11-H36 -73°; C10-C13-O15-C16 -87°; C4 on N5 equatorial; C8 on C7 equatorial; N11 on C10 axial; Br12 on C10 equatorial; F14 on C13 axial; O15 on C13 equatorial; hydrogen bond O20-H···O15 1.96 Å, 0.357

COCCN1C[C@@H](C)C[C@](N)(Br)[C@@]1(F)OCCB(O)O:

- 1: C1-O2-C3-C4 176°; O2-C3-C4-N5 151°; C3-C4-N5-C6 78°; C9-C10-N11-H36 -179°; C10-C13-O15-C16 -169°; hydrogen bond O20-H···O2 1.88 Å, 0.000
- 2: C1-O2-C3-C4 -64°; O2-C3-C4-N5 -56°; C3-C4-N5-C6 -80°; C9-C10-N11-H36 -57°; C10-C13-O15-C16 -63°; C4 on N5 equatorial; C8 on C7 axial; N11 on C10 axial; Br12 on C10 equatorial; F14 on C13 axial; O15 on C13 equatorial, 0.068
- 3: C1-O2-C3-C4 -78°; O2-C3-C4-N5 -179°; C3-C4-N5-C6 130°; C9-C10-N11-H36 -51°; C10-C13-O15-C16 -87°; C4 on N5 equatorial; C8 on C7 equatorial; N11 on C10 equatorial; Br12 on C10 axial; F14 on C13 equatorial; O15 on C13 axial, 0.153
- 4: C1-O2-C3-C4 -180°; O2-C3-C4-N5 -176°; C3-C4-N5-C6 87°; C9-C10-N11-H36 -56°; C10-C13-O15-C16 -171°; C4 on N5 axial; C8 on C7 axial; N11 on C10 axial; Br12 on C10 equatorial; F14 on C13 axial; O15 on C13 equatorial, 0.156
- 5: C1-O2-C3-C4 60°; O2-C3-C4-N5 45°; C3-C4-N5-C6 61°; C9-C10-N11-H36 173°; C10-C13-O15-C16 -91°, 0.321

COCCN1C[C@@H](C)C[C@@H]2[C@@H]1C[C@]2(N)NC(C)=O:

- 1: C1-O2-C3-C4 -180°; O2-C3-C4-N5 -63°; C3-C4-N5-C6 175°; C12-C13-N14-H38 172°; C12-C13-N15-C16 -169°; C4 on N5 equatorial; C8 on C7 equatorial; C13 on C10 equatorial; C12 on C11 equatorial, 0.000
- 2: C1-O2-C3-C4 59°; O2-C3-C4-N5 44°; C3-C4-N5-C6 61°; C12-C13-N14-H38 -72°; C12-C13-N15-C16 72°; C4 on N5 equatorial; C8 on C7 equatorial; C13 on C10 equatorial; C12 on C11 equatorial, 0.021
- 3: C1-O2-C3-C4 178°; O2-C3-C4-N5 178°; C3-C4-N5-C6 -66°; C12-C13-N14-H38 172°; C12-C13-N15-C16 71°; C4 on N5 equatorial; C8 on C7 equatorial; C13 on C10 equatorial; C12 on C11 equatorial, 0.069
- 4: C1-O2-C3-C4 73°; O2-C3-C4-N5 59°; C3-C4-N5-C6 -79°; C12-C13-N14-H38 172°; C12-C13-N15-C16 -169°; C4 on N5 equatorial; C8 on C7 equatorial; C13 on C10 equatorial; C12 on C11 equatorial, 0.075

COCCN1C[C@@H](C)C[C@@H]2[C@H]1C[C@]2(N)NC(C)=O:

- 1: C1-O2-C3-C4 -175°; O2-C3-C4-N5 85°; C3-C4-N5-C6 170°; C12-C13-N14-H38 171°; C12-C13-N15-C16 -166°, 0.000
- 2: C1-O2-C3-C4 -175°; O2-C3-C4-N5 85°; C3-C4-N5-C6 171°; C12-C13-N14-H38 170°; C12-C13-N15-C16 67°; C4 on N5 equatorial; C8 on C7 equatorial; C13 on C10 axial; C12 on C11 axial, 0.067
- 3: C1-O2-C3-C4 -177°; O2-C3-C4-N5 -85°; C3-C4-N5-C6 65°; C12-C13-N14-H38 169°; C12-C13-N15-C16 66°, 0.072
- 4: C1-O2-C3-C4 -83°; O2-C3-C4-N5 -176°; C3-C4-N5-C6 166°; C12-C13-N14-H38 169°; C12-C13-N15-C16 -168°, 0.077
- 5: C1-O2-C3-C4 178°; O2-C3-C4-N5 175°; C3-C4-N5-C6 72°; C12-C13-N14-H38 -73°; C12-C13-N15-C16 67°, 0.089

COCCOB(O)c1cc(O)c(C)c(N(N)C(C)(C)C)c1:

- 1: C1-O2-C3-C4 -175°; O2-C3-C4-O5 78°; C3-C4-O5-B6 -82°; C4-O5-B6-O7 15°; O5-B6-O7-H29 15°; hydrogen bond O7-H···O2 1.85 Å, 0.000
- 2: C1-O2-C3-C4 173°; O2-C3-C4-O5 -78°; C3-C4-O5-B6 83°; C4-O5-B6-O7 -15°; O5-B6-O7-H29 -16°; hydrogen bond O7-H···O2 1.84 Å, 0.185
- 3: C1-O2-C3-C4 174°; O2-C3-C4-O5 -68°; C3-C4-O5-B6 106°; C4-O5-B6-O7 9°; O5-B6-O7-H29 -175°, 0.199

COCCO[C@@]1(C(C)=O)CC[C@@H](SC)S[C@H]1C#Cc1cncnn1:

- 1: C1-O2-C3-C4 -99°; O2-C3-C4-O5 68°; C3-C4-O5-C6 -163°; C4-O5-C6-C7 72°; O5-C6-C7-C8 27°; O5 on C6 axial; C7 on C6 equatorial; S13 on C12 equatorial; C17 on C16 equatorial, 0.000
- 2: C1-O2-C3-C4 175°; O2-C3-C4-O5 -72°; C3-C4-O5-C6 162°; C4-O5-C6-C7 59°; O5-C6-C7-C8 71°; O5 on C6 equatorial; C7 on C6 axial; S13 on C12 axial; C17 on C16 axial, 0.057
- 3: C1-O2-C3-C4 -78°; O2-C3-C4-O5 -176°; C3-C4-O5-C6 -170°; C4-O5-C6-C7 67°; O5-C6-C7-C8 71°; O5 on C6 equatorial; C7 on C6 axial; S13 on C12 axial; C17 on C16 axial, 0.059
- 4: C1-O2-C3-C4 83°; O2-C3-C4-O5 71°; C3-C4-O5-C6 -122°; C4-O5-C6-C7 65°; O5-C6-C7-C8 73°, 0.065
- 5: C1-O2-C3-C4 -180°; O2-C3-C4-O5 -178°; C3-C4-O5-C6 -179°; C4-O5-C6-C7 -154°; O5-C6-C7-C8 0°; O5 on C6 axial; C7 on C6 equatorial; S13 on C12 equatorial; C17 on C16 equatorial, 0.155